**Reaction enthalpies from bond strengths, calculated (gas phase, 298.15 K, bond dissociation enthalpies in kJ/mol, ±1.8 kJ/mol)**

CC(=N)C(F)F + methane (C) -> CCC(=N)C(F)F + hydrogen ([H][H]); broken C-H in CC(=N)C(F)F 394, C-H in methane (C) 438; formed C-C in CCC(=N)C(F)F 338, H-H in hydrogen ([H][H]) 435; ΔH 832 - 773 = 59 kJ/mol